**Computed conformers of CCNC(=O)NOC(C)=O (gas phase, atoms numbered as in the SMILES, hydrogens last, ±0.1 kcal/mol)**

conformer	shape	relative energy (kcal/mol)
1	C1-C2-N3-C4 80°; C2-N3-C4-O5 8°; N3-C4-N6-O7 -22°; C4-N6-O7-C8 -102°; N6-O7-C8-C9 178°	0.00
2	C1-C2-N3-C4 83°; C2-N3-C4-O5 2°; N3-C4-N6-O7 23°; C4-N6-O7-C8 108°; N6-O7-C8-C9 -178°	0.17
3	C1-C2-N3-C4 -154°; C2-N3-C4-O5 0°; N3-C4-N6-O7 23°; C4-N6-O7-C8 110°; N6-O7-C8-C9 -179°; hydrogen bond N6-H···O10 2.06 Å	0.73
4	C1-C2-N3-C4 79°; C2-N3-C4-O5 6°; N3-C4-N6-O7 -177°; C4-N6-O7-C8 78°; N6-O7-C8-C9 -171°	0.98
5	C1-C2-N3-C4 163°; C2-N3-C4-O5 -5°; N3-C4-N6-O7 48°; C4-N6-O7-C8 -94°; N6-O7-C8-C9 -172°; hydrogen bond N3-H···O10 2.05 Å	1.80